Effects of one substituent, calculated (gas phase, 298.15 K, machine-learned potential, ±2 kJ/mol)

**Imine formation with methylamine with CN**

| substituent | molecule | product | reaction enthalpy (kJ/mol) |
| --- | --- | --- | --- |
| trifluoromethyl | C[Si](C)(C)CC(=O)CC(O)C(F)(F)F | CN=C(CC(O)C(F)(F)F)C[Si](C)(C)C + O | -3.3 |
| chloromethyl | C[Si](C)(C)CC(=O)CC(O)CCl | CN=C(CC(O)CCl)C[Si](C)(C)C + O | -3.0 |
| vinyl | C=CC(O)CC(=O)C[Si](C)(C)C | C=CC(O)CC(C[Si](C)(C)C)=NC + O | 0.2 |
| H | C[Si](C)(C)CC(=O)CCO | CN=C(CCO)C[Si](C)(C)C + O | 0.4 |
| hydroxymethyl | C[Si](C)(C)CC(=O)CC(O)CO | CN=C(CC(O)CO)C[Si](C)(C)C + O | 11.4 |
| benzyl | C[Si](C)(C)CC(=O)CC(O)Cc1ccccc1 | CN=C(CC(O)Cc1ccccc1)C[Si](C)(C)C + O | 11.7 |

**Proton affinity**

| substituent | molecule | product | proton affinity (kJ/mol) |
| --- | --- | --- | --- |
| cyano | CC(C)(C)N1CCC(C#N)C1 | CC(C)(C)[NH+]1CCC(C#N)C1 | 954.6 |
| chloro | CC(C)(C)N1CCC(Cl)C1 | CC(C)(C)[NH+]1CCC(Cl)C1 | 980.6 |
| bromo | CC(C)(C)N1CCC(Br)C1 | CC(C)(C)[NH+]1CCC(Br)C1 | 982.2 |
| methylsulfonyl | CC(C)(C)N1CCC(S(C)(=O)=O)C1 | CC(C)(C)[NH+]1CCC(S(C)(=O)=O)C1 | 989.8 |
| carboxy | CC(C)(C)N1CCC(C(=O)O)C1 | CC(C)(C)[NH+]1CCC(C(=O)O)C1 | 994.3 |
| methyl | CC1CCN(C(C)(C)C)C1 | CC1CC[NH+](C(C)(C)C)C1 | 996.5 |
| ethyl | CCC1CCN(C(C)(C)C)C1 | CCC1CC[NH+](C(C)(C)C)C1 | 997.8 |
| phenyl | CC(C)(C)N1CCC(c2ccccc2)C1 | CC(C)(C)[NH+]1CCC(c2ccccc2)C1 | 1000.6 |
| methoxy | COC1CCN(C(C)(C)C)C1 | COC1CC[NH+](C(C)(C)C)C1 | 1004.8 |
| acetoxy | CC(=O)OC1CCN(C(C)(C)C)C1 | CC(=O)OC1CC[NH+](C(C)(C)C)C1 | 1008.2 |
| methoxycarbonyl | COC(=O)C1CCN(C(C)(C)C)C1 | COC(=O)C1CC[NH+](C(C)(C)C)C1 | 1011.6 |
| carbamoyl | CC(C)(C)N1CCC(C(N)=O)C1 | CC(C)(C)[NH+]1CCC(C(N)=O)C1 | 1015.3 |